Reaction thermochemistry, computed (gas phase, 298.15 K, ±4 kJ/mol):

| reaction | heat of reaction (kJ/mol) |
| --- | --- |
| CN(C)C[Si](C)(C)NC(=O)c1oc(Cl)nc1NCCN + water, O ⇌ CN(C)C[Si](C)(C)N + NCCNc1nc(Cl)oc1C(=O)O | 34.9 |